# Electron affinities of radicals, computed (gas phase, 298.15 K, machine-learned potential, ±0.018 eV)

radical	anion	electron affinity (eV)
O=C([CH]O)OO	O=C([CH-]O)OO	1.757
O=C([CH]F)OO	O=C([CH-]F)OO	2.203
[O]OC(=O)CF	O=C(CF)O[O-]	2.837
[O]OC(=O)CO	O=C(CO)O[O-]	3.000